**Calculated isomers of C8H11NO2Si (isolated molecules, 298.15 K, machine-learned potential, ±2 kJ/mol)**

isomer: enthalpy above the lowest of these (kJ/mol)
- NC(=O)CO[SiH2]c1ccccc1: 0.0
- Cc1ccc(N([SiH3])C(=O)O)cc1: 17.8
- O=C(O)N([SiH3])Cc1ccccc1: 25.1
- O=C(O)[C@@H]([SiH3])Cc1ccncc1: 115.1
- O=C(O)[C@@H](C[SiH3])c1ccncc1: 122.1
- CC(=O)OC[SiH2]c1ccncc1: 141.5
- O=C(C[SiH3])OCc1ccncc1: 152.8
- O=C(C[SiH3])[C@@H](O)c1ccncc1: 181.5
- c1cc([SiH2]OC[C@@H]2CO2)ccn1: 203.8
- O/N=C(/[SiH3])COc1ccccc1: 361.8
- O=[N+]([O-])C[SiH2]Cc1ccccc1: 373.5
- Cc1ccc([SiH2]C[N+](=O)[O-])cc1: 377.7